Proton affinities (computed, gas phase, 298.15 K, ±0.6 kcal/mol)

**CC(=O)C=C=CCc1ccc(N)cc1**

ion formed	atom	proton affinity (kcal/mol)
CC(=O)C=C=CCc1ccc([NH3+])cc1	N	220.5
CC(=[OH+])C=C=CCc1ccc(N)cc1	O	213.9

**CCC(O)(Cc1ccccc1)N(C)C**

ion formed	atom	proton affinity (kcal/mol)
CCC(O)(Cc1ccccc1)[NH+](C)C	N	237.1

**c1nnc2cc(COc3nnsn3)ccc2n1**

ion formed	atom	proton affinity (kcal/mol)
c1nc2ccc(COc3nnsn3)cc2n[nH+]1	N	216.1
c1n[nH+]c2cc(COc3nnsn3)ccc2n1	N	213.4
c1nnc2cc(COc3nnsn3)ccc2[nH+]1	N	207.0
c1nnc2cc(COc3nsn[nH+]3)ccc2n1	N	202.4
c1nnc2cc(COc3nns[nH+]3)ccc2n1	N	193.4
c1nnc2cc(COc3n[nH+]sn3)ccc2n1	N	192.2
c1nnc2cc(C[OH+]c3nnsn3)ccc2n1	O	171.9